Enthalpies of isomers of C5H5F3O3, computed (isolated molecules, 298.15 K, machine-learned potential, ±0.2 kcal/mol)

| isomer | ΔH relative to the lowest isomer listed (kcal/mol) |
| --- | --- |
| O=C/C=C(\O)COC(F)(F)F | 0.0 |
| O=C/C=C(/O)COC(F)(F)F | 7.2 |